Vibrations (computed, gas phase, harmonic)

O=C(c1ccc(Cl)cc1)C1CC1, C10H9ClO:

Frequencies (harmonic, cm-1): 35, 36, 89, 138, 237, 260, 270, 296, 331, 414, 436, 486, 535, 638, 694, 701, 760, 771, 811, 837, 840, 856, 898, 913, 972, 1000, 1019, 1036, 1065, 1097, 1108, 1119, 1121, 1134, 1195, 1217, 1229, 1254, 1314, 1327, 1416, 1439, 1461, 1499, 1529, 1615, 1640, 1724, 3152, 3156, 3201, 3206, 3215, 3219, 3224, 3246, 3260
Zero-point energy: 4.444 eV
Entropy at 298.15 K (vibrations below 60 cm^-1 counted as 60): 428.9 J/(mol K)
Rotational constants (GHz): 2.911, 0.347, 0.317

O=C(c1ccc(F)cc1)C1CC1, C10H9FO:

Frequencies (harmonic, cm-1): 28, 38, 109, 152, 256, 283, 296, 321, 402, 421, 467, 509, 602, 640, 697, 732, 766, 806, 829, 836, 842, 861, 898, 912, 966, 998, 1021, 1033, 1065, 1097, 1104, 1118, 1128, 1176, 1217, 1227, 1253, 1271, 1323, 1331, 1420, 1446, 1460, 1499, 1550, 1638, 1652, 1722, 3153, 3155, 3204, 3208, 3218, 3221, 3227, 3247, 3260
Zero-point energy: 4.483 eV
Entropy at 298.15 K (vibrations below 60 cm^-1 counted as 60): 417.6 J/(mol K)
Rotational constants (GHz): 2.954, 0.456, 0.408

C1=C(C2CC2)[C@H]2CC[C@@H]1C2, C10H14:

Frequencies (harmonic, cm-1): 86, 125, 167, 244, 321, 403, 426, 469, 563, 620, 717, 784, 793, 816, 824, 834, 849, 871, 896, 917, 920, 950, 965, 971, 978, 1034, 1047, 1052, 1060, 1075, 1131, 1140, 1147, 1176, 1197, 1206, 1214, 1237, 1245, 1273, 1286, 1312, 1318, 1334, 1376, 1395, 1473, 1492, 1493, 1511, 1517, 1670, 3047, 3051, 3063, 3101, 3106, 3115, 3119, 3121, 3145, 3148, 3166, 3198, 3230, 3244
Zero-point energy: 5.875 eV
Entropy at 298.15 K (vibrations below 60 cm^-1 counted as 60): 372.6 J/(mol K)
Rotational constants (GHz): 2.921, 1.000, 0.944

C1=C([C@H]2CO2)[C@@H]2CC[C@H]1C2, C9H12O:

Frequencies (harmonic, cm-1): 67, 105, 172, 253, 330, 365, 439, 491, 588, 656, 733, 792, 824, 844, 847, 860, 880, 896, 912, 945, 964, 970, 976, 1014, 1045, 1058, 1102, 1129, 1146, 1150, 1167, 1176, 1196, 1221, 1244, 1250, 1280, 1287, 1312, 1317, 1335, 1347, 1441, 1493, 1494, 1516, 1523, 1674, 3050, 3054, 3065, 3101, 3106, 3109, 3117, 3121, 3122, 3125, 3205, 3218
Zero-point energy: 5.221 eV
Entropy at 298.15 K (vibrations below 60 cm^-1 counted as 60): 373.2 J/(mol K)
Rotational constants (GHz): 2.939, 0.982, 0.945